# Computed bond dissociation enthalpies of CC#CC1CCCC1=O (gas phase, 298.15 K, machine-learned potential, ±0.02 eV)

bond,radicals formed,bond dissociation enthalpy (eV)
C-H,CC#C[C]1CCCC1=O + [H] (hydrogen atom),3.480
C-H,[CH2]C#CC1CCCC1=O + [H] (hydrogen atom),3.951
C-H,CC#CC1CC[CH]C1=O + [H] (hydrogen atom),3.977
C-H,CC#CC1C[CH]CC1=O + [H] (hydrogen atom),4.280
C-H,CC#CC1[CH]CCC1=O + [H] (hydrogen atom),4.352
C-C,[C]#CC + O=C1[CH]CCC1,4.958
C-C,[CH3] (methyl radical) + [C]#CC1CCCC1=O,5.459